Electron affinities of radicals, computed (gas phase, 298.15 K, ±2 kJ/mol):

radical: anion; electron affinity (kJ/mol)
[CH2]C(=O)C=CC(=O)CC(N)=O: [CH2-]C(=O)C=CC(=O)CC(N)=O; 262
CC(=O)C=CC(=O)[CH]C(N)=O: CC(=O)C=CC(=O)[CH-]C(N)=O; 315
CC(=O)C=CC(=O)CC([NH])=O: CC(=O)C=CC(=O)CC([NH-])=O; 332
[CH2]C(=O)C=CC(=O)CCF: [CH2-]C(=O)C=CC(=O)CCF; 252
CC(=O)C=CC(=O)[CH]CF: CC(=O)C=CC(=O)[CH-]CF; 266
[CH2]C(=O)C=CC(=O)Cc1ccc(F)cc1: [CH2-]C(=O)C=CC(=O)Cc1ccc(F)cc1; 247
CC(=O)C=CC(=O)[CH]c1ccc(F)cc1: CC(=O)C=CC(=O)[CH-]c1ccc(F)cc1; 260
CC(=O)C=CC([O])=O: CC(=O)C=CC(=O)[O-]; 374